# Heats of reaction (calculated, gas phase, 298.15 K, ±0.8 kcal/mol)

reaction: type; ΔH (kcal/mol)
- NC(C[N+](=O)[O-])CC(F)(F)F + chlorine, ClCl → NC(CC(F)(F)F)C(Cl)[N+](=O)[O-] + hydrogen chloride, Cl: chlorination of a saturated carbon; -25.4
- NC(C[N+](=O)[O-])CC(F)(F)F + 3 hydrogen, [H][H] → NCC(N)CC(F)(F)F + 2 water, O: reduction of the nitro group with hydrogen; -105.5
- NC(C[N+](=O)[O-])CC(F)(F)F + methane, C → CCC(F)(F)F + NCC[N+](=O)[O-]: exchange of groups with methane; 2.4
- NC(C[N+](=O)[O-])CC(F)(F)F + methane, C → CC(F)(F)F + CC(N)C[N+](=O)[O-]: exchange of groups with methane; -0.4
- CSc1cccc(C(=O)CC(C)C)c1 + hydrogen peroxide, OO → CC(C)CC(=O)c1cccc(S(C)=O)c1 + water, O: oxidation of the sulfur atom with hydrogen peroxide; -50.2
- CSc1cccc(C(=O)CC(C)C)c1 + methanol, CO → COC(O)(CC(C)C)c1cccc(SC)c1: addition of methanol to the carbonyl group; -6.2
- CSc1cccc(C(=O)CC(C)C)c1 + chlorine, ClCl → CSc1cccc(C(=O)CC(C)C)c1Cl + hydrogen chloride, Cl: chlorination of the aromatic ring; -23.0
- CSc1cccc(C(=O)CC(C)C)c1 + chlorine, ClCl → CSc1cc(Cl)cc(C(=O)CC(C)C)c1 + hydrogen chloride, Cl: chlorination of the aromatic ring; -29.0
- CCC1CCCC(N[N+](=O)[O-])C1 + methane, C → ethane, CC + CC1CCCC(N[N+](=O)[O-])C1: exchange of groups with methane; 2.2
- CCC1CCCC(N[N+](=O)[O-])C1 + chlorine, ClCl → CCC1(Cl)CCCC(N[N+](=O)[O-])C1 + hydrogen chloride, Cl: chlorination of a saturated carbon; -32.9
- CCC1CCCC(N[N+](=O)[O-])C1 + chlorine, ClCl → CCC1CCC(Cl)C(N[N+](=O)[O-])C1 + hydrogen chloride, Cl: chlorination of a saturated carbon; -31.9
- CC(=O)Nc1cccc(Cn2cc(CO)nc2C(F)F)c1Cl + chlorine, ClCl → CC(=O)Nc1cccc(Cn2cc(C(O)Cl)nc2C(F)F)c1Cl + hydrogen chloride, Cl: chlorination of a saturated carbon; -33.5
- CC(=O)Nc1cccc(Cn2cc(CO)nc2C(F)F)c1Cl + chlorine, ClCl → CC(=O)Nc1ccc(Cl)c(Cn2cc(CO)nc2C(F)F)c1Cl + hydrogen chloride, Cl: chlorination of the aromatic ring; -26.9
- CC(=O)Nc1cccc(Cn2cc(CO)nc2C(F)F)c1Cl + water, O → acetic acid, CC(=O)O + Nc1cccc(Cn2cc(CO)nc2C(F)F)c1Cl: hydrolysis of the C(=O)-N bond; 0.8
- CC(=O)Nc1cccc(Cn2cc(CO)nc2C(F)F)c1Cl + chlorine, ClCl → CC(=O)Nc1cccc(Cn2cc(CO)nc2C(F)(F)Cl)c1Cl + hydrogen chloride, Cl: chlorination of a saturated carbon; -26.0